## Bond lengths and angles (computed, gas phase, atoms numbered as in the SMILES, hydrogens last)

### O=[N+]([O-])c1ccc([C@@H]2C[C@H]2[C@H]2CO2)cc1

bond     length (Å)
O1=N2    1.222
N2-O3    1.222
N2-C4    1.467
C4:C5    1.387
C5:C6    1.386
C6:C7    1.398
C7-C8    1.489
C8-C9    1.502
C9-C10   1.501
C10-C11  1.489
C11-C12  1.462
C12-O13  1.433
C7:C14   1.395
C14:C15  1.389
C15:C4   1.385
C10-C8   1.507
O13-C11  1.428

angle      value (degrees)
O1-N2-O3   124.7
O1-N2-C4   117.6
O3-N2-C4   117.6
N2-C4-C5   118.9
N2-C4-C15  118.9
C5-C4-C15  122.2
C4-C5-C6   118.4
C5-C6-C7   121.1
C6-C7-C8   120.0
C6-C7-C14  118.9
C8-C7-C14  121.1
C7-C8-C9   121.0
C7-C8-C10  120.2
C9-C8-C10  59.8

### CC(=O)[C@H]1CC[C@@H](C(C)=O)CC1

bond     length (Å)
C1-C2    1.509
C2=O3    1.212
C2-C4    1.523
C4-C5    1.525
C5-C6    1.527
C6-C7    1.535
C7-C8    1.517
C8-C9    1.510
C8=O10   1.212
C7-C11   1.522
C11-C12  1.524
C12-C4   1.533

angle      value (degrees)
C1-C2-O3   120.9
C1-C2-C4   117.3
O3-C2-C4   121.9
C2-C4-C5   112.0
C2-C4-C12  112.1
C5-C4-C12  110.5
C4-C5-C6   112.4
C5-C6-C7   111.5
C6-C7-C8   110.9
C6-C7-C11  110.8
C8-C7-C11  111.7
C7-C8-C9   117.2
C7-C8-O10  121.8
C9-C8-O10  121.1

### CC(=O)[C@H]1CC[C@H](C(C)=O)CC1

bond     length (Å)
C1-C2    1.507
C2=O3    1.212
C2-C4    1.517
C4-C5    1.536
C5-C6    1.524
C6-C7    1.523
C7-C8    1.516
C8-C9    1.507
C8=O10   1.212
C7-C11   1.536
C11-C12  1.524
C12-C4   1.523

angle      value (degrees)
C1-C2-O3   121.7
C1-C2-C4   116.7
O3-C2-C4   121.6
C2-C4-C5   108.9
C2-C4-C12  111.9
C5-C4-C12  110.3
C4-C5-C6   111.1
C5-C6-C7   111.1
C6-C7-C8   112.0
C6-C7-C11  110.2
C8-C7-C11  108.8
C7-C8-C9   116.6
C7-C8-O10  121.6
C9-C8-O10  121.8

### CN[C@@H](N)[C@@H]1C[C@@H](O[C@@H](C)N)[C@]1(C(N)=O)P(C)C

bond     length (Å)
C1-N2    1.462
N2-C3    1.459
C3-N4    1.464
C3-C5    1.519
C5-C6    1.540
C6-C7    1.539
C7-O8    1.401
O8-C9    1.449
C9-C10   1.513
C9-N11   1.424
C7-C12   1.566
C12-C13  1.516
C13-N14  1.350
C13=O15  1.224
C12-P16  1.877
P16-C17  1.835
P16-C18  1.844
C12-C5   1.567

angle      value (degrees)
C1-N2-C3   112.5
N2-C3-N4   111.3
N2-C3-C5   108.7
N4-C3-C5   113.4
C3-C5-C6   119.8
C3-C5-C12  121.4
C6-C5-C12  88.6
C5-C6-C7   89.5
C6-C7-O8   109.2
C6-C7-C12  88.7
O8-C7-C12  114.0
C7-O8-C9   114.4
O8-C9-C10  108.3
O8-C9-N11  110.9